Calculated conformers (isolated molecules, atoms numbered as in the SMILES, hydrogens last, ±0.1 kcal/mol)

C[C@@H]1SCCC[C@@]1(C(=O)Nc1cccc2cccnc12)N(C)C:

{"conformer": "1", "shape": "C6-C7-C8-O9 -17°; C7-C8-N10-C11 178°; C8-N10-C11-C12 -6°; C6-C7-N21-C22 70°; C1 on C2 equatorial; C8 on C7 axial; N21 on C7 equatorial", "energy_above_the_lowest_kcal_per_mol": 0.00}
{"conformer": "2", "shape": "C6-C7-C8-O9 -173°; C7-C8-N10-C11 176°; C8-N10-C11-C12 1°; C6-C7-N21-C22 160°; C1 on C2 axial; C8 on C7 equatorial; N21 on C7 axial; hydrogen bond N10-H···N19 2.11 Å", "energy_above_the_lowest_kcal_per_mol": 1.45}
{"conformer": "3", "shape": "C6-C7-C8-O9 -20°; C7-C8-N10-C11 175°; C8-N10-C11-C12 -4°; C6-C7-N21-C22 87°; C1 on C2 axial; C8 on C7 equatorial; N21 on C7 axial", "energy_above_the_lowest_kcal_per_mol": 2.43}
{"conformer": "4", "shape": "C6-C7-C8-O9 -23°; C7-C8-N10-C11 173°; C8-N10-C11-C12 -1°; C6-C7-N21-C22 -53°", "energy_above_the_lowest_kcal_per_mol": 2.93}
{"conformer": "5", "shape": "C6-C7-C8-O9 -171°; C7-C8-N10-C11 -180°; C8-N10-C11-C12 -1°; C6-C7-N21-C22 59°; C1 on C2 equatorial; C8 on C7 axial; N21 on C7 equatorial; hydrogen bond N10-H···N19 2.10 Å", "energy_above_the_lowest_kcal_per_mol": 4.78}

C[C@@H]1SCCC[C@]1(C(=O)Nc1cccc2cccnc12)N(C)C:

{"conformer": "1", "shape": "C6-C7-C8-O9 -33°; C7-C8-N10-C11 177°; C8-N10-C11-C12 -4°; C6-C7-N21-C22 53°; C1 on C2 axial; C8 on C7 axial; N21 on C7 equatorial; hydrogen bond N10-H···N19 2.09 Å", "energy_above_the_lowest_kcal_per_mol": 0.00}
{"conformer": "2", "shape": "C6-C7-C8-O9 38°; C7-C8-N10-C11 -176°; C8-N10-C11-C12 -3°; C6-C7-N21-C22 -86°; C1 on C2 equatorial; C8 on C7 equatorial; N21 on C7 axial", "energy_above_the_lowest_kcal_per_mol": 0.12}
{"conformer": "3", "shape": "C6-C7-C8-O9 144°; C7-C8-N10-C11 -175°; C8-N10-C11-C12 -8°; C6-C7-N21-C22 -36°; C1 on C2 axial; C8 on C7 axial; N21 on C7 equatorial; hydrogen bond N10-H···N19 2.11 Å", "energy_above_the_lowest_kcal_per_mol": 2.64}

CCc1ccccc1Cl:

{"conformer": "1", "shape": "C1-C2-C3-C4 96°", "energy_above_the_lowest_kcal_per_mol": 0.00}
{"conformer": "2", "shape": "C1-C2-C3-C4 0°", "energy_above_the_lowest_kcal_per_mol": 0.58}

C=C(C=O)C1CC1:

{"conformer": "1", "shape": "C1-C2-C3-O4 -180°; C1-C2-C5-C6 35°", "energy_above_the_lowest_kcal_per_mol": 0.00}
{"conformer": "2", "shape": "C1-C2-C3-O4 180°; C1-C2-C5-C6 -143°", "energy_above_the_lowest_kcal_per_mol": 0.03}
{"conformer": "3", "shape": "C1-C2-C3-O4 2°; C1-C2-C5-C6 92°", "energy_above_the_lowest_kcal_per_mol": 2.85}
{"conformer": "4", "shape": "C1-C2-C3-O4 0°; C1-C2-C5-C6 -145°", "energy_above_the_lowest_kcal_per_mol": 3.47}

CC(=O)CCCS:

{"conformer": "1", "shape": "C1-C2-C4-C5 172°; C2-C4-C5-C6 -68°; C4-C5-C6-S7 -61°; C5-C6-S7-H17 -65°", "energy_above_the_lowest_kcal_per_mol": 0.00}
{"conformer": "2", "shape": "C1-C2-C4-C5 174°; C2-C4-C5-C6 -67°; C4-C5-C6-S7 -62°; C5-C6-S7-H17 84°", "energy_above_the_lowest_kcal_per_mol": 0.65}
{"conformer": "3", "shape": "C1-C2-C4-C5 -175°; C2-C4-C5-C6 72°; C4-C5-C6-S7 179°; C5-C6-S7-H17 66°", "energy_above_the_lowest_kcal_per_mol": 0.70}
{"conformer": "4", "shape": "C1-C2-C4-C5 -180°; C2-C4-C5-C6 179°; C4-C5-C6-S7 -63°; C5-C6-S7-H17 -65°", "energy_above_the_lowest_kcal_per_mol": 0.70}

CN(C)c1cccc(NCCO)c1:

{"conformer": "1", "shape": "C1-N2-C4-C5 -17°; C7-C8-N9-C10 164°; C8-N9-C10-C11 91°; N9-C10-C11-O12 57°; C10-C11-O12-H28 -50°", "energy_above_the_lowest_kcal_per_mol": 0.00}
{"conformer": "2", "shape": "C1-N2-C4-C5 162°; C7-C8-N9-C10 17°; C8-N9-C10-C11 -91°; N9-C10-C11-O12 -57°; C10-C11-O12-H28 50°", "energy_above_the_lowest_kcal_per_mol": 0.11}
{"conformer": "3", "shape": "C1-N2-C4-C5 163°; C7-C8-N9-C10 21°; C8-N9-C10-C11 171°; N9-C10-C11-O12 -58°; C10-C11-O12-H28 -67°", "energy_above_the_lowest_kcal_per_mol": 0.42}
{"conformer": "4", "shape": "C1-N2-C4-C5 18°; C7-C8-N9-C10 -162°; C8-N9-C10-C11 171°; N9-C10-C11-O12 -58°; C10-C11-O12-H28 -68°", "energy_above_the_lowest_kcal_per_mol": 0.45}
{"conformer": "5", "shape": "C1-N2-C4-C5 -21°; C7-C8-N9-C10 -20°; C8-N9-C10-C11 -176°; N9-C10-C11-O12 60°; C10-C11-O12-H28 -174°", "energy_above_the_lowest_kcal_per_mol": 0.50}